Conformers (computed, gas phase, atoms numbered as in the SMILES, hydrogens last, ±0.1 kcal/mol)

CC(=O)CC(=S)CC(=O)O

{"conformer": "1", "shape": "C1-C2-C4-C5 -161°; C2-C4-C5-S6 -137°; C4-C5-C7-C8 43°; C5-C7-C8-O9 -23°; C7-C8-O10-H18 177°", "energy_above_the_lowest_kcal_per_mol": 0.00}
{"conformer": "2", "shape": "C1-C2-C4-C5 170°; C2-C4-C5-S6 -115°; C4-C5-C7-C8 61°; C5-C7-C8-O9 -13°; C7-C8-O10-H18 179°", "energy_above_the_lowest_kcal_per_mol": 0.23}
{"conformer": "3", "shape": "C1-C2-C4-C5 -102°; C2-C4-C5-S6 98°; C4-C5-C7-C8 -71°; C5-C7-C8-O9 9°; C7-C8-O10-H18 -179°", "energy_above_the_lowest_kcal_per_mol": 0.26}
{"conformer": "4", "shape": "C1-C2-C4-C5 94°; C2-C4-C5-S6 -126°; C4-C5-C7-C8 -89°; C5-C7-C8-O9 -1°; C7-C8-O10-H18 -179°", "energy_above_the_lowest_kcal_per_mol": 0.69}

CC(=O)CC(=S)CC=O

{"conformer": "1", "shape": "C1-C2-C4-C5 -101°; C2-C4-C5-S6 100°; C4-C5-C7-C8 -71°; C5-C7-C8-O9 3°", "energy_above_the_lowest_kcal_per_mol": 0.00}
{"conformer": "2", "shape": "C1-C2-C4-C5 165°; C2-C4-C5-S6 137°; C4-C5-C7-C8 -43°; C5-C7-C8-O9 9°", "energy_above_the_lowest_kcal_per_mol": 0.04}
{"conformer": "3", "shape": "C1-C2-C4-C5 -164°; C2-C4-C5-S6 119°; C4-C5-C7-C8 -59°; C5-C7-C8-O9 4°", "energy_above_the_lowest_kcal_per_mol": 0.06}
{"conformer": "4", "shape": "C1-C2-C4-C5 -170°; C2-C4-C5-S6 115°; C4-C5-C7-C8 -62°; C5-C7-C8-O9 4°", "energy_above_the_lowest_kcal_per_mol": 0.06}
{"conformer": "5", "shape": "C1-C2-C4-C5 95°; C2-C4-C5-S6 -127°; C4-C5-C7-C8 -90°; C5-C7-C8-O9 0°", "energy_above_the_lowest_kcal_per_mol": 0.39}